Bond dissociation enthalpies (calculated, gas phase, 298.15 K, some bonds left out, ±0.02 eV):

CC(=O)OCS(=O)(=O)NCS:

| bond | radicals formed | bond dissociation enthalpy (eV) |
| --- | --- | --- |
| C-C | [CH3] (methyl radical) + O=[C]OCS(=O)(=O)NCS | 4.224 |
| C-O | C[C]=O (acetyl radical) + [O]CS(=O)(=O)NCS | 4.363 |
| C-O | CC([O])=O + [CH2]S(=O)(=O)NCS | 3.778 |
| C-S | [CH2]OC(C)=O + O=[S](=O)NCS | 3.090 |
| N-S | CC(=O)OC[S](=O)=O + [NH]CS | 3.215 |
| C-N | CC(=O)OCS([NH])(=O)=O + [CH2]S | 3.683 |
| C-S | [CH2]NS(=O)(=O)COC(C)=O + [SH] (sulfanyl radical) | 3.026 |
| C-H | [CH2]C(=O)OCS(=O)(=O)NCS + [H] (hydrogen atom) | 4.280 |
| C-H | CC(=O)O[CH]S(=O)(=O)NCS + [H] (hydrogen atom) | 4.268 |
| N-H | CC(=O)OCS(=O)(=O)[N]CS + [H] (hydrogen atom) | 4.426 |
| C-H | CC(=O)OCS(=O)(=O)N[CH]S + [H] (hydrogen atom) | 3.983 |
| S-H | CC(=O)OCS(=O)(=O)NC[S] + [H] (hydrogen atom) | 3.829 |

CC(=O)OCOc1cccc(C(C)(C)C)c1:

| bond | radicals formed | bond dissociation enthalpy (eV) |
| --- | --- | --- |
| C-C | [CH3] (methyl radical) + CC(C)(C)c1cccc(OCO[C]=O)c1 | 4.083 |
| C-O | C[C]=O (acetyl radical) + CC(C)(C)c1cccc(OC[O])c1 | 4.222 |
| C-O | CC([O])=O + [CH2]Oc1cccc(C(C)(C)C)c1 | 3.889 |
| C-O | [CH2]OC(C)=O + CC(C)(C)c1cccc([O])c1 | 2.982 |
| C-O | CC(=O)OC[O] + CC(C)(C)c1c[c]ccc1 | 4.332 |
| C-C | CC(=O)OCOc1c[c]ccc1 + C[C](C)C (tert-butyl radical) | 4.278 |
| C-C | C[C](C)c1cccc(OCOC(C)=O)c1 + [CH3] (methyl radical) | 3.298 |
| C-H | [CH2]C(=O)OCOc1cccc(C(C)(C)C)c1 + [H] (hydrogen atom) | 4.280 |
| C-H | CC(=O)O[CH]Oc1cccc(C(C)(C)C)c1 + [H] (hydrogen atom) | 4.304 |
| C-H | CC(=O)OCOc1[c]ccc(C(C)(C)C)c1 + [H] (hydrogen atom) | 4.926 |
| C-H | CC(=O)OCOc1c[c]cc(C(C)(C)C)c1 + [H] (hydrogen atom) | 4.874 |
| C-H | CC(=O)OCOc1cc[c]c(C(C)(C)C)c1 + [H] (hydrogen atom) | 4.870 |
| C-H | [CH2]C(C)(C)c1cccc(OCOC(C)=O)c1 + [H] (hydrogen atom) | 4.436 |
| C-H | CC(=O)OCOc1[c]c(C(C)(C)C)ccc1 + [H] (hydrogen atom) | 4.825 |

N#CCOCCl:

| bond | radicals formed | bond dissociation enthalpy (eV) |
| --- | --- | --- |
| C-C | [C]#N + [CH2]OCCl | 4.964 |
| C-O | [CH2]C#N + [O]CCl | 3.225 |
| C-O | N#CC[O] + [CH2]Cl | 3.808 |
| C-Cl | [CH2]OCC#N + [Cl] (chlorine atom) | 3.640 |
| C-H | N#C[CH]OCCl + [H] (hydrogen atom) | 3.926 |
| C-H | N#CCO[CH]Cl + [H] (hydrogen atom) | 4.246 |

c1c(CC2CCCC3CCSCC3CN2)nnc2nn[nH]c12:

| bond | radicals formed | bond dissociation enthalpy (eV) |
| --- | --- | --- |
| C-C | [c]1cc2[nH]nnc2nn1 + [CH2]C1CCCC2CCSCC2CN1 | 4.527 |
| C-C | [CH2]c1cc2[nH]nnc2nn1 + [CH]1CCCC2CCSCC2CN1 | 3.104 |
| C-H | [c]1c(CC2CCCC3CCSCC3CN2)nnc2nn[nH]c12 + [H] (hydrogen atom) | 4.836 |
| C-H | [CH](c1cc2[nH]nnc2nn1)C1CCCC2CCSCC2CN1 + [H] (hydrogen atom) | 3.881 |
| C-H | c1c(C[C]2CCCC3CCSCC3CN2)nnc2nn[nH]c12 + [H] (hydrogen atom) | 3.785 |
| C-H | [CH]1CCC2CCSCC2CNC1Cc1cc2[nH]nnc2nn1 + [H] (hydrogen atom) | 4.247 |
| C-H | [CH]1CC(Cc2cc3[nH]nnc3nn2)NCC2CSCCC2C1 + [H] (hydrogen atom) | 4.205 |
| C-H | [CH]1CCC(Cc2cc3[nH]nnc3nn2)NCC2CSCCC12 + [H] (hydrogen atom) | 4.124 |
| C-H | c1c(CC2CCC[C]3CCSCC3CN2)nnc2nn[nH]c12 + [H] (hydrogen atom) | 4.103 |
| C-H | [CH]1CSCC2CNC(Cc3cc4[nH]nnc4nn3)CCCC12 + [H] (hydrogen atom) | 4.248 |
| C-H | [CH]1CC2CCCC(Cc3cc4[nH]nnc4nn3)NCC2CS1 + [H] (hydrogen atom) | 4.174 |
| C-H | [CH]1SCCC2CCCC(Cc3cc4[nH]nnc4nn3)NCC12 + [H] (hydrogen atom) | 4.023 |
| C-H | c1c(CC2CCCC3CCSC[C]3CN2)nnc2nn[nH]c12 + [H] (hydrogen atom) | 4.202 |
| C-H | [CH]1NC(Cc2cc3[nH]nnc3nn2)CCCC2CCSCC12 + [H] (hydrogen atom) | 4.054 |
| N-H | c1c(CC2CCCC3CCSCC3C[N]2)nnc2nn[nH]c12 + [H] (hydrogen atom) | 3.954 |
| N-H | c1c(CC2CCCC3CCSCC3CN2)nnc2c1[N]N=N2 + [H] (hydrogen atom) | 4.703 |

OB(O)C(Br)Oc1n[nH]c(Oc2nnno2)n1:

| bond | radicals formed | bond dissociation enthalpy (eV) |
| --- | --- | --- |
| B-O | [OH] (hydroxyl radical) + O[B]C(Br)Oc1n[nH]c(Oc2nnno2)n1 | 6.576 |
| C-B | O[B]O + Br[CH]Oc1n[nH]c(Oc2nnno2)n1 | 4.518 |
| C-Br | OB(O)[CH]Oc1n[nH]c(Oc2nnno2)n1 + [Br] (bromine atom) | 2.644 |
| C-O | OB(O)[CH]Br + [O]c1n[nH]c(Oc2nnno2)n1 | 2.652 |
| C-O | OB(O)C(Br)Oc1n[c][nH]n1 + [O]c1nnno1 | 3.926 |
| O-H | [O]B(O)C(Br)Oc1n[nH]c(Oc2nnno2)n1 + [H] (hydrogen atom) | 5.169 |
| C-H | OB(O)[C](Br)Oc1n[nH]c(Oc2nnno2)n1 + [H] (hydrogen atom) | 4.040 |
| N-H | OB(O)C(Br)OC1=N[N]C(Oc2nnno2)=N1 + [H] (hydrogen atom) | 4.292 |

C#Cc1cnc(CC)cn1:

| bond | radicals formed | bond dissociation enthalpy (eV) |
| --- | --- | --- |
| C-C | [C]#C + CCc1cn[c]cn1 | 5.787 |
| C-C | C#Cc1cn[c]cn1 + [CH2]C (ethyl radical) | 4.350 |
| C-C | C#Cc1cnc([CH2])cn1 + [CH3] (methyl radical) | 3.368 |
| C-H | [C]#Cc1cnc(CC)cn1 + [H] (hydrogen atom) | 5.741 |
| C-H | C#Cc1[c]nc(CC)cn1 + [H] (hydrogen atom) | 4.670 |
| C-H | C#Cc1cnc([CH]C)cn1 + [H] (hydrogen atom) | 3.720 |
| C-H | C#Cc1cnc(C[CH2])cn1 + [H] (hydrogen atom) | 4.427 |
| C-H | C#Cc1cnc(CC)[c]n1 + [H] (hydrogen atom) | 4.638 |

NCCO[SiH2]N:

| bond | radicals formed | bond dissociation enthalpy (eV) |
| --- | --- | --- |
| C-N | [NH2] (amino radical) + [CH2]CO[SiH2]N | 3.828 |
| C-C | [CH2]N + [CH2]O[SiH2]N | 3.544 |
| C-O | [CH2]CN + N[SiH2][O] | 4.239 |
| O-Si | NCC[O] + N[SiH2] | 5.162 |
| N-Si | NCCO[SiH2] + [NH2] (amino radical) | 4.846 |
| N-H | [NH]CCO[SiH2]N + [H] (hydrogen atom) | 4.346 |
| C-H | N[CH]CO[SiH2]N + [H] (hydrogen atom) | 4.017 |
| C-H | NC[CH]O[SiH2]N + [H] (hydrogen atom) | 4.128 |
| Si-H | NCCO[SiH]N + [H] (hydrogen atom) | 4.117 |
| N-H | [NH][SiH2]OCCN + [H] (hydrogen atom) | 4.860 |

CSC(O)C(=O)OC[N+](=O)[O-]:

| bond | radicals formed | bond dissociation enthalpy (eV) |
| --- | --- | --- |
| C-S | [CH3] (methyl radical) + O=C(OC[N+](=O)[O-])C(O)[S] | 3.300 |
| C-S | C[S] + O=C([CH]O)OC[N+](=O)[O-] | 2.472 |
| C-O | CS[CH]C(=O)OC[N+](=O)[O-] + [OH] (hydroxyl radical) | 3.445 |
| C-C | CS[CH]O + O=[C]OC[N+](=O)[O-] | 3.817 |
| C-O | CSC(O)[C]=O + [O]C[N+](=O)[O-] | 4.288 |
| C-O | CSC(O)C([O])=O + [CH2][N+](=O)[O-] | 3.604 |
| C-H | [CH2]SC(O)C(=O)OC[N+](=O)[O-] + [H] (hydrogen atom) | 4.134 |
| C-H | CS[C](O)C(=O)OC[N+](=O)[O-] + [H] (hydrogen atom) | 3.448 |
| O-H | CSC([O])C(=O)OC[N+](=O)[O-] + [H] (hydrogen atom) | 4.592 |
| C-H | CSC(O)C(=O)O[CH][N+](=O)[O-] + [H] (hydrogen atom) | 4.297 |
| C-N | [CH2]OC(=O)C(O)SC + O=[N+][O-] | 2.508 |